Geometry (computed, gas phase, Å, at the energy minimum):

42
C16H23N3
C -0.53 -0.44 -2.17
C -2.79 2.77 -1.18
H -0.00 0.90 -3.74
H 0.05 1.24 0.74
C -3.38 1.36 -0.84
H 0.75 -0.52 2.69
H 2.09 -1.87 -0.44
H -1.33 -0.85 -2.79
C -1.11 1.48 -2.05
H -1.49 -2.11 1.89
C -0.05 -0.92 0.83
C 4.59 -0.92 2.33
H 1.09 0.43 -0.43
H 0.22 -1.20 -1.96
H -1.98 1.22 -2.66
C 0.11 0.40 0.05
N 0.94 -1.09 1.88
N 0.04 0.84 -2.73
H -2.70 -1.62 -0.23
C -2.32 0.51 -0.14
H -1.52 -0.40 2.31
H -3.55 -0.81 1.09
H -2.86 3.40 -0.29
C 2.30 -1.16 1.58
H 4.49 -2.05 -0.85
C -2.61 -0.83 0.52
H 6.13 -1.44 0.91
H -3.76 0.87 -1.74
H -3.42 3.23 -1.94
H 5.29 -0.65 3.11
C -1.03 0.43 -0.97
C 4.15 -1.70 0.11
H -4.23 1.50 -0.18
H -0.76 3.08 -0.88
C 2.78 -1.60 0.34
C 3.23 -0.81 2.57
H -2.02 1.16 0.70
C -1.44 -1.10 1.47
C 5.07 -1.36 1.10
H 2.88 -0.47 3.53
N -1.37 2.83 -1.66
H 0.08 -1.74 0.12
SMILES: c1ccc(N[C@H]2CC[C@@H]3CCN[C@H]4NC[C@]34C2)cc1

26
C10H11N3O2
H 0.15 -1.59 -1.37
H -0.98 -2.18 0.86
O 2.30 -0.91 2.53
H 0.06 1.84 1.05
C 2.51 -0.53 1.41
N -0.24 -1.52 1.05
C -0.46 -0.74 -1.63
N -1.45 0.60 -3.37
C -1.78 1.15 -1.05
H 0.07 -1.64 2.00
H 3.97 -1.67 1.19
H 1.69 0.31 -0.36
C 0.39 0.83 1.31
C -1.93 0.14 1.62
H 0.46 0.77 2.39
H -2.25 1.81 -0.33
C 1.75 0.56 0.70
C -1.97 1.37 -2.41
H 2.37 1.45 0.77
H -0.30 -1.06 -3.75
C -0.71 -0.44 -2.96
O 3.51 -1.01 0.65
H -2.58 2.20 -2.74
N -2.87 0.35 2.25
C -0.70 -0.16 0.83
C -1.00 0.07 -0.64
SMILES: N#C[C@](N)(CCC(=O)O)c1ccncc1

42
C14H22N4OS
H 1.01 2.68 1.84
C 2.65 -0.90 -0.86
H -0.63 1.47 3.25
S -1.72 -0.94 -2.23
H 1.56 1.16 1.15
C -2.00 -1.17 0.95
N 0.36 -0.26 -0.62
C 1.08 1.61 2.01
N -1.29 2.63 0.65
C -0.52 2.61 -0.59
C 3.00 -1.47 0.34
C -0.31 1.04 2.30
O 1.47 0.15 -2.59
C 4.74 -1.56 -0.88
H -2.34 -3.17 -1.87
H -1.03 -1.57 1.28
C -1.45 1.32 1.29
C -2.66 -2.20 0.05
C -1.84 0.20 0.29
C 1.44 -0.29 -1.45
H 2.39 -1.60 1.22
N 3.78 -0.97 -1.63
N 4.30 -1.88 0.32
H -2.58 -1.04 1.87
H 5.73 -1.74 -1.25
H -2.01 1.79 -1.90
H -0.23 -0.04 2.48
H -2.83 0.48 -0.08
H 1.72 1.44 2.87
H -2.35 1.41 1.92
H -2.76 -3.14 0.59
C -1.86 -2.43 -1.22
H -0.86 -2.80 -0.99
H 0.53 2.43 -0.35
H 3.83 -0.63 -2.57
H -2.21 3.00 0.45
H -0.36 1.59 -2.49
C -0.97 0.18 -0.99
H 0.47 -0.72 0.26
H -0.58 3.61 -1.03
C -0.98 1.58 -1.60
H -3.67 -1.86 -0.22
SMILES: CC[C@H]1NCC[C@]2(NC(=O)c3cnc[nH]3)SCCC[C@@H]12

42
C14H22N4OS
N -1.60 -2.19 -1.39
H -0.12 0.72 3.10
C 0.11 0.37 -0.25
H -1.51 -2.96 -3.37
C -1.19 1.67 1.47
H -2.00 2.99 -1.22
H 1.00 -0.65 1.41
H -2.12 1.70 2.03
H 4.59 -0.65 0.73
H 1.55 2.20 1.24
H 0.08 2.46 3.03
N 1.28 1.36 1.73
C -1.20 -3.06 -2.35
H 0.10 -0.54 -0.84
C -0.34 -3.75 -0.53
H 2.50 -0.70 -0.65
H 3.72 0.20 2.01
C 3.62 -0.50 1.19
S -2.67 0.75 -0.66
H 3.30 -1.46 1.60
C 2.60 0.01 0.18
C -1.23 -2.02 1.12
N -1.59 -0.69 1.26
O -1.10 -2.70 2.12
C -2.04 2.04 -1.76
H 2.96 0.95 -0.26
H -0.36 2.48 -3.01
N -0.43 -4.01 -1.86
H -1.13 2.60 0.91
H 0.22 -4.37 0.15
H -2.17 -1.36 -1.50
H 0.46 2.48 -0.68
H -2.78 2.14 -2.54
C 0.01 1.56 2.42
C -1.24 0.50 0.48
C 0.38 1.53 -1.22
C -0.67 1.69 -2.32
H 1.34 1.35 -1.69
C -1.05 -2.62 -0.20
C 1.23 0.24 0.80
H -0.75 0.76 -2.90
H -1.76 -0.50 2.24
SMILES: CC[C@H]1NCC[C@@]2(NC(=O)c3cnc[nH]3)SCCC[C@@H]12